A relaxed molecule, calculated positions (Å). Atoms in the order of the SMILES, hydrogens last

atom x y z
O1 -0.729 -0.432 -1.964
C2 0.023 0.111 -0.910
C3 0.721 -0.813 0.104
C4 0.455 0.275 1.169
C5 -0.681 0.810 0.267
H6 -1.379 -1.029 -1.587
H7 0.744 0.781 -1.376
H8 1.743 -1.124 -0.096
H9 0.104 -1.693 0.290
H10 1.281 0.981 1.230
H11 0.192 -0.052 2.170
H12 -1.620 0.304 0.493
H13 -0.852 1.882 0.208

SMILES: OC1CCC1